Bond strengths (calculated, isolated molecules, 298.15 K, ±0.5 kcal/mol):

**C=C(C)CC(O)(O)C(N)=O**

bond: radicals formed, bond dissociation enthalpy (kcal/mol)
N-H: C=C(C)CC(O)(O)C([NH])=O + [H], 115.1
C-H: [CH]=C(C)CC(O)(O)C(N)=O + [H], 111.7
O-H: C=C(C)CC([O])(O)C(N)=O + [H], 106.9
C-N: C=C(C)CC(O)(O)[C]=O + [NH2], 103.1
C-C: C=[C]C + [CH2]C(O)(O)C(N)=O, 100.9
C-C: C=[C]CC(O)(O)C(N)=O + [CH3], 100.6
C-H: C=C(C)[CH]C(O)(O)C(N)=O + [H], 91.0
C-H: [CH2]C(=C)CC(O)(O)C(N)=O + [H], 89.1
C-O: C=C(C)C[C](O)C(N)=O + [OH], 87.7
C-C: C=C(C)C[C](O)O + N[C]=O, 85.1
C-C: [CH2]C(=C)C + NC(=O)[C](O)O, 66.2

**C=C(C)CC(O)(O)CF**

C-F: [CH2]C(O)(O)CC(=C)C + [F], 112.9
C-H: [CH]=C(C)CC(O)(O)CF + [H], 112.3
O-H: C=C(C)CC([O])(O)CF + [H], 107.6
C-H: C=C(C)CC(O)(O)[CH]F + [H], 101.2
C-C: C=[C]C + [CH2]C(O)(O)CF, 100.7
C-C: C=[C]CC(O)(O)CF + [CH3], 100.5
C-O: C=C(C)C[C](O)CF + [OH], 99.6
C-H: C=C(C)[CH]C(O)(O)CF + [H], 90.0
C-C: C=C(C)C[C](O)O + [CH2]F, 89.1
C-H: [CH2]C(=C)CC(O)(O)CF + [H], 88.9
C-C: [CH2]C(=C)C + O[C](O)CF, 76.2

**C=C(C)CC(O)(O)[Si](C)(C)C**

C-H: [CH]=C(C)CC(O)(O)[Si](C)(C)C + [H], 111.7
C-H: [CH2][Si](C)(C)C(O)(O)CC(=C)C + [H], 101.0
C-C: C=[C]CC(O)(O)[Si](C)(C)C + [CH3], 100.1
C-C: C=[C]C + [CH2]C(O)(O)[Si](C)(C)C, 98.8
C-Si: C=C(C)CC(O)(O)[Si](C)C + [CH3], 93.1
O-H: C=C(C)CC([O])(O)[Si](C)(C)C + [H], 91.7
C-O: C=C(C)C[C](O)[Si](C)(C)C + [OH], 91.4
C-H: [CH2]C(=C)CC(O)(O)[Si](C)(C)C + [H], 89.0
C-H: C=C(C)[CH]C(O)(O)[Si](C)(C)C + [H], 88.9
C-Si: C=C(C)C[C](O)O + C[Si](C)C, 81.2
C-C: [CH2]C(=C)C + C[Si](C)(C)[C](O)O, 71.8

**C=CC(C)(O)O**

C-H: [CH]=CC(C)(O)O + [H], 111.5
C-H: C=[C]C(C)(O)O + [H], 110.7
O-H: C=CC(C)([O])O + [H], 106.8
C-H: [CH2]C(O)(O)C=C + [H], 103.2
C-C: [CH]=C + C[C](O)O, 98.1
C-O: C=C[C](C)O + [OH], 83.6
C-C: C=C[C](O)O + [CH3], 74.8

**C=CC(O)(O)CCF**

C-F: [CH2]CC(O)(O)C=C + [F], 113.6
C-H: [CH]=CC(O)(O)CCF + [H], 112.1
C-H: C=[C]C(O)(O)CCF + [H], 110.9
O-H: C=CC([O])(O)CCF + [H], 109.0
C-H: C=CC(O)(O)[CH]CF + [H], 102.3
C-H: C=CC(O)(O)C[CH]F + [H], 100.3
C-C: [CH]=C + O[C](O)CCF, 97.6
C-C: [CH2]C(O)(O)C=C + [CH2]F, 94.5
C-O: C=C[C](O)CCF + [OH], 85.1
C-C: C=C[C](O)O + [CH2]CF, 76.2

**C=CC(O)(O)CCl**

C-H: [CH]=CC(O)(O)CCl + [H], 111.9
C-H: C=[C]C(O)(O)CCl + [H], 111.0
O-H: C=CC([O])(O)CCl + [H], 109.3
C-H: C=CC(O)(O)[CH]Cl + [H], 100.6
C-C: [CH]=C + O[C](O)CCl, 96.7
C-Cl: [CH2]C(O)(O)C=C + [Cl], 85.8
C-O: C=C[C](O)CCl + [OH], 84.4
C-C: C=C[C](O)O + [CH2]Cl, 72.9